**Calculated enthalpies of isomers (gas phase, 298.15 K)**

**C6H8F3NO2 (±2 kJ/mol)**

isomer: relative enthalpy (kJ/mol)
CC(=O)CNC(=O)CC(F)(F)F: 0
C=CCNC(=O)COC(F)(F)F: 86
COC(=O)C/C=N/CC(F)(F)F: 85
CC(=O)OC/N=C/CC(F)(F)F: 65
CCCC(=O)O/N=C/C(F)(F)F: 210
CC(=O)OC/C=N/CC(F)(F)F: 80

**C14H14N2O (±1.1 kJ/mol)**

C(=C\[C@H]1OCCc2[nH]ccc21)/c1ccncc1: 0
C(=C/[C@H]1OCCc2[nH]ccc21)/c1ccncc1: 7

**C3H7ClN2 (±0.7 kJ/mol)**

NC/N=C/CCl: 0
NC/N=C\CCl: 19

**C11H14N2O2 (±3 kJ/mol)**

O[C@H]1CCN(/C=N/c2ccccc2)CO1: 155
CC(=O)Nc1c(NO)ccc2c1CCC2: 181
NC(=O)c1cccc(O[C@H]2CCNC2)c1: 98
O=C(OC1NCCCN1)c1ccccc1: 79
CCOc1nc2cccc(OCC)c2[nH]1: 105
CC(=O)NCc1cccc(NC(C)=O)c1: 0
CNc1ccc2c(c1)CCC[C@H]2[N+](=O)[O-]: 328
C#C[C@H]1COCC[C@H]2N[C@H](C#N)O[C@@H]2C1: 399
CN1[C@H](N)OC[C@@H]1C(=O)c1ccccc1: 158
CNc1ccc(C[N+](=O)[O-])c2c1CCC2: 338
C=C[C@]1(/C=N/O)CCc2cnoc2CC1: 442
C=Cc1ccc(NC)cc1/C(=N\O)OC: 353

**C13H26N2O2Si (±3 kJ/mol)**

C[Si](C)(C)[C@H]1NCO[C@]2(N)CCC[C@H]3CCO[C@@]312: 0
C[Si](C)(C[N+](=O)[O-])[C@H]1CCCN[C@@H]2CCCC[C@@H]21: 235

**C7H15NO2 (±1.9 kJ/mol)**

COC(=O)NCC(C)(C)C: 0
CC(C)(C)[C@](N)(O)CC=O: 63
CC(=O)OCC(C)(C)CN: 26

**C12H14ClNO (±3 kJ/mol)**

Nc1ccc([C@H]2CC[C@H](CCl)C2=O)cc1: 0
NC[C@H]1CC[C@H](c2ccc(Cl)cc2)C1=O: 20
CC(C)[C@H]1NC(=O)[C@@H]1c1ccc(Cl)cc1: 23

**C11H14O2 (±1 kJ/mol)**

C#CC[C@H](C=C)OC/C=C/C(C)=O: 0
C#CC[C@H](C=C)OC/C=C\C(C)=O: 5